# Geometry (computed, isolated molecules, Å, at the energy minimum)

## C=CCC/N=C(\CC(F)F)OC, C8H13F2NO

Rotational constants (GHz): 1.070, 0.592, 0.496

25
C8H13F2NO
H -1.31 1.43 -2.31
H -1.31 2.05 1.58
H 1.92 -1.93 -2.08
C 0.77 -1.37 -0.30
H -2.90 -1.30 1.58
C -2.46 -0.32 1.50
C 0.63 1.26 1.13
H -0.34 1.64 3.00
H 1.16 2.21 1.22
C 0.34 -0.04 -0.83
F 2.34 -3.10 -0.52
O -0.01 -0.18 -2.13
H 0.97 -1.34 0.77
H -3.00 0.42 0.91
C -1.31 -0.02 2.09
H -0.80 -0.79 2.67
H -0.63 0.73 -3.81
F 3.06 -1.04 -0.71
C -0.42 1.02 -2.79
N 0.27 1.09 -0.26
C -0.63 1.31 2.00
H 1.31 0.48 1.50
C 2.01 -1.87 -1.00
H -0.03 -2.09 -0.48
H 0.37 1.77 -2.75

## C=CCC/N=C(/CC1CC1)OC, C10H17NO

Rotational constants (GHz): 1.622, 0.454, 0.406

29
C10H17NO
N 0.21 -0.47 -0.41
H 2.25 0.26 1.26
C -0.02 -2.83 -0.97
H -1.38 2.57 1.54
H 0.43 -1.69 -2.80
C -0.60 -1.66 -0.18
H 3.23 1.59 2.04
H -2.31 2.47 0.02
H -2.94 1.73 1.51
C 2.27 1.25 1.69
H 0.23 0.99 2.52
H -1.23 -4.26 -2.99
H -1.64 -1.49 -0.47
C 1.04 1.70 2.44
C -2.04 1.95 0.94
O -1.45 0.69 0.65
H 1.02 -2.96 -0.66
C -0.25 0.64 0.00
C -0.08 -2.59 -2.45
H 1.71 3.28 1.07
C 1.35 2.27 1.08
H -0.60 -1.90 0.89
C 0.54 1.90 -0.16
H 1.17 2.34 3.29
H -0.56 -3.74 -0.73
H -0.74 -3.14 -4.37
C -0.72 -3.37 -3.31
H -0.11 2.73 -0.43
H 1.22 1.73 -1.00

## C=CCC/N=C(\CC=O)OC, C8H13NO2

Rotational constants (GHz): 1.328, 0.727, 0.593

24
C8H13NO2
N -1.08 0.12 0.13
H -1.54 0.51 -1.83
C -0.51 -0.84 0.73
C -0.02 1.88 -1.18
H -2.22 -0.98 3.46
O -0.92 -2.93 -1.12
H -0.74 2.58 -0.76
C 2.45 2.16 -0.88
H 0.19 2.19 -2.20
H 3.34 2.17 -0.26
C 1.24 1.92 -0.38
H 2.59 2.38 -1.93
H 1.10 -2.18 1.13
H -1.80 0.53 2.60
H -2.88 -0.63 1.83
H 1.00 -3.50 -0.98
C 0.19 -2.80 -0.68
C 0.62 -1.71 0.26
O -0.91 -1.23 1.96
H 1.39 -1.12 -0.24
H 1.15 1.71 0.68
C -2.03 -0.52 2.49
C -0.65 0.49 -1.20
H 0.05 -0.22 -1.65